Computed proton affinities of C=CC(C#CC)OC=N (gas phase, 298.15 K, from a machine-learned potential, ±0.5 kcal/mol)

| ion formed | atom | proton affinity (kcal/mol) |
| --- | --- | --- |
| C=CC(C#CC)OC=[NH2+] | N | 226.0 |
| C=CC(C#CC)[OH+]C=N | O | 188.3 |